Acidities, calculated (isolated molecules, 298.15 K, from a machine-learned potential, ±0.5 kcal/mol):

COC(=O)N1CCC(NC(C)=O)C1

| ion formed | atom | deprotonation enthalpy (kcal/mol) |
| --- | --- | --- |
| COC(=O)N1CCC([N-]C(C)=O)C1 | N | 350.7 |
| [CH2-]C(=O)NC1CCN(C(=O)OC)C1 | C | 370.5 |

OCc1nc(C2CC2)co1

| ion formed | atom | deprotonation enthalpy (kcal/mol) |
| --- | --- | --- |
| [O-]Cc1nc(C2CC2)co1 | O | 368.3 |